**Heats of reaction, computed (gas phase, 298.15 K, machine-learned potential, ±3 kJ/mol)**

| reaction | type | reaction enthalpy (kJ/mol) |
| --- | --- | --- |
| Oc1cccc(NCBr)c1 + Cl ⇌ Oc1cccc(NCCl)c1 + Br | exchange of bromine for chlorine | 11 |
| Oc1cccc(NCBr)c1 + ClCl ⇌ Oc1cccc(NCBr)c1Cl + Cl | chlorination of the aromatic ring | -128 |
| Oc1cccc(NCC(F)(F)F)c1 + ClCl ⇌ Oc1cc(NCC(F)(F)F)ccc1Cl + Cl | chlorination of the aromatic ring | -127 |
| Oc1cccc(NCC(F)(F)F)c1 + ClCl ⇌ Oc1cccc(NC(Cl)C(F)(F)F)c1 + Cl | chlorination of a saturated carbon | -121 |